## Enthalpies of homolysis, computed (gas phase, 298.15 K, some bonds left out, from a machine-learned potential, ±0.5 kcal/mol)

### C=CC(O)c1cccs1

| bond | radicals formed | enthalpy of homolysis (kcal/mol) |
| --- | --- | --- |
| C-O | C=C[CH]c1cccs1 + [OH] (hydroxyl radical) | 72.5 |
| C-H | C=C[C](O)c1cccs1 + [H] (hydrogen atom) | 74.6 |
| C-C | [CH]=C (vinyl radical) + O[CH]c1cccs1 | 84.1 |
| C-C | C=C[CH]O + [c]1cccs1 | 88.2 |
| O-H | C=CC([O])c1cccs1 + [H] (hydrogen atom) | 107.3 |
| C-H | C=[C]C(O)c1cccs1 + [H] (hydrogen atom) | 109.5 |
| C-H | [CH]=CC(O)c1cccs1 + [H] (hydrogen atom) | 111.9 |
| C-H | C=CC(O)c1[c]ccs1 + [H] (hydrogen atom) | 115.4 |
| C-H | C=CC(O)c1c[c]cs1 + [H] (hydrogen atom) | 115.5 |
| C-H | C=CC(O)c1cc[c]s1 + [H] (hydrogen atom) | 117.4 |

### CS(=O)(=O)c1ccnnc1

| bond | radicals formed | enthalpy of homolysis (kcal/mol) |
| --- | --- | --- |
| C-S | [CH3] (methyl radical) + O=[S](=O)c1ccnnc1 | 72.6 |
| C-S | C[S](=O)=O + [c]1ccnnc1 | 77.7 |
| C-H | [CH2]S(=O)(=O)c1ccnnc1 + [H] (hydrogen atom) | 104.5 |
| C-H | CS(=O)(=O)c1c[c]nnc1 + [H] (hydrogen atom) | 109.4 |
| C-H | CS(=O)(=O)c1[c]nncc1 + [H] (hydrogen atom) | 109.7 |
| C-H | CS(=O)(=O)c1[c]cnnc1 + [H] (hydrogen atom) | 112.8 |

### NC1CCCC(F)O1

| bond | radicals formed | enthalpy of homolysis (kcal/mol) |
| --- | --- | --- |
| C-N | [NH2] (amino radical) + FC1CCC[CH]O1 | 91.6 |
| C-H | N[C]1CCCC(F)O1 + [H] (hydrogen atom) | 95.5 |
| C-H | NC1CCC[C](F)O1 + [H] (hydrogen atom) | 98.6 |
| C-H | NC1C[CH]CC(F)O1 + [H] (hydrogen atom) | 99.5 |
| C-H | NC1[CH]CCC(F)O1 + [H] (hydrogen atom) | 100.8 |
| N-H | [NH]C1CCCC(F)O1 + [H] (hydrogen atom) | 103.0 |
| C-F | NC1CCC[CH]O1 + [F] (fluorine atom) | 118.3 |

### N#CC(CO)c1ccc(N)cc1

| bond | radicals formed | enthalpy of homolysis (kcal/mol) |
| --- | --- | --- |
| C-C | N#C[CH]c1ccc(N)cc1 + [CH2]O | 67.5 |
| C-H | N#C[C](CO)c1ccc(N)cc1 + [H] (hydrogen atom) | 81.4 |
| N-H | N#CC(CO)c1ccc([NH])cc1 + [H] (hydrogen atom) | 91.8 |
| C-H | N#CC([CH]O)c1ccc(N)cc1 + [H] (hydrogen atom) | 96.7 |
| C-O | [CH2]C(C#N)c1ccc(N)cc1 + [OH] (hydroxyl radical) | 97.1 |
| C-C | N#C[CH]CO + Nc1cc[c]cc1 | 97.8 |
| C-N | N#CC(CO)c1cc[c]cc1 + [NH2] (amino radical) | 105.0 |
| O-H | N#CC(C[O])c1ccc(N)cc1 + [H] (hydrogen atom) | 106.9 |
| C-C | [C]#N + Nc1ccc([CH]CO)cc1 | 108.8 |
| C-H | N#CC(CO)c1[c]cc(N)cc1 + [H] (hydrogen atom) | 112.8 |
| C-H | N#CC(CO)c1c[c]c(N)cc1 + [H] (hydrogen atom) | 113.6 |

### NC(CO)C(=O)OCC(F)(F)F

| bond | radicals formed | enthalpy of homolysis (kcal/mol) |
| --- | --- | --- |
| C-C | N[CH]C(=O)OCC(F)(F)F + [CH2]O | 68.8 |
| C-H | N[C](CO)C(=O)OCC(F)(F)F + [H] (hydrogen atom) | 80.1 |
| C-N | [NH2] (amino radical) + O=C([CH]CO)OCC(F)(F)F | 82.5 |
| C-C | N[CH]CO + O=[C]OCC(F)(F)F | 89.0 |
| C-H | NC([CH]O)C(=O)OCC(F)(F)F + [H] (hydrogen atom) | 94.1 |
| C-C | [CH2]OC(=O)C(N)CO + F[C](F)F | 96.1 |
| C-O | [CH2]C(N)C(=O)OCC(F)(F)F + [OH] (hydroxyl radical) | 96.7 |
| C-O | NC([C]=O)CO + [O]CC(F)(F)F | 99.7 |
| C-H | NC(CO)C(=O)O[CH]C(F)(F)F + [H] (hydrogen atom) | 100.2 |
| N-H | [NH]C(CO)C(=O)OCC(F)(F)F + [H] (hydrogen atom) | 102.4 |
| O-H | NC(C[O])C(=O)OCC(F)(F)F + [H] (hydrogen atom) | 107.3 |
| C-F | NC(CO)C(=O)OC[C](F)F + [F] (fluorine atom) | 126.7 |

### O=CC1CNC(=O)C1

| bond | radicals formed | enthalpy of homolysis (kcal/mol) |
| --- | --- | --- |
| C-C | [CH]=O (formyl radical) + O=C1C[CH]CN1 | 80.5 |
| C-H | O=C[C]1CNC(=O)C1 + [H] (hydrogen atom) | 87.4 |
| C-H | O=[C]C1CNC(=O)C1 + [H] (hydrogen atom) | 90.1 |
| C-H | O=CC1[CH]NC(=O)C1 + [H] (hydrogen atom) | 92.9 |
| C-H | O=CC1[CH]C(=O)NC1 + [H] (hydrogen atom) | 96.0 |
| N-H | O=CC1C[N]C(=O)C1 + [H] (hydrogen atom) | 108.6 |